Isomers of C11H13NO2, calculated (isolated molecules, 298.15 K, from a machine-learned potential, ±0.03 eV):

isomer: ΔH relative to the lowest isomer listed (eV)
- C=CCNC(=O)COc1ccccc1: 1.115
- C=CCC(=O)NCOc1ccccc1: 1.004
- O=CCC(=O)NCCc1ccccc1: 0.289
- CC(=O)CC(=O)NCc1ccccc1: 0.017
- CC(=O)CNC(=O)Cc1ccccc1: 0.000